# Isomers (calculated, gas phase, 298.15 K)

## C8H11F3O (±0.02 eV)

isomer	enthalpy above the lowest of these (eV)
C=CCC[C@H](C=C)OC(F)(F)F	0.000
C=C[C@H](CF)OC/C=C/C(F)F	1.037
C=C[C@H](OC/C=C/CF)C(F)F	1.088

## C16H24N4O2 (±0.014 eV)

isomer	enthalpy above the lowest of these (eV)
CC(=O)[C@H]1CC[C@H]2N[C@H](N(C)C)C[C@H]2[C@@H]1Oc1ccnnc1	0.000
CC(=O)[C@H]1CC[C@H]2N[C@@H](N(C)C)C[C@H]2[C@@H]1Oc1ccnnc1	0.003
CC(=O)[C@H]1CC[C@H]2N[C@H](N(C)C)C[C@H]2[C@H]1Oc1ccnnc1	0.056
CC(=O)[C@H]1CC[C@H]2N[C@H](N(C)C)C[C@@H]2[C@H]1Oc1ccnnc1	0.070

## C8H9NO2 (±0.009 eV)

isomer	enthalpy above the lowest of these (eV)
C=C(C)[C@H]1C(=O)OC[C@@H]1C#N	0.000
C=C(C)[C@H]1C(=O)OC[C@H]1C#N	0.062

## C13H22N2O (±0.011 eV)

isomer	enthalpy above the lowest of these (eV)
CC[C@H]1[C@H](CCc2ncon2)C[C@@H]1C(C)C	0.000
CC[C@H]1[C@H](CCc2ncon2)C[C@H]1C(C)C	0.090
CC[C@H]1[C@@H](CCc2ncon2)C[C@@H]1C(C)C	0.125
CC[C@H]1[C@@H](CCc2ncon2)C[C@H]1C(C)C	0.147